Geometry (computed, gas phase, Å, at the energy minimum):

23
C9H10BrNO2
H -0.0599 3.9209 -2.2547
H 0.1364 0.4165 -3.0347
C -0.2778 1.2901 0.6923
H 0.1824 2.7888 -3.4485
H 0.2423 -1.3583 -1.3393
C 1.1998 -1.9534 1.2213
C 0.0203 0.6662 -1.9880
C 0.0700 -0.3355 -1.0308
N -0.2845 2.9966 -2.5821
Br -1.4206 -3.2811 2.6976
C -0.1783 1.9978 -1.6152
O 2.1884 -1.5164 2.0201
O 1.3339 -2.8657 0.4479
C -0.3287 2.2980 -0.2605
H -0.4851 3.3240 0.0465
C -1.2865 -2.0110 1.2285
H -0.0511 -0.6696 2.3623
H 2.9592 -2.0641 1.8235
H -1.2395 -2.6023 0.3201
H -0.3898 1.5440 1.7385
C -0.0785 -0.0382 0.3245
H -2.1931 -1.4169 1.2544
C -0.0594 -1.1304 1.3761

Structure: Nc1ccc([C@@H](CBr)C(=O)O)cc1

31
C10H14N2O5
C 0.2889 -1.0822 -0.5894
O -2.5217 -1.4185 0.2458
H -1.6205 1.5596 -0.2771
O 0.2303 2.5279 -0.4236
H 2.4399 2.5721 -1.8785
C -0.1119 0.2074 0.1631
C 1.2835 -1.2401 1.5883
H 1.4283 -2.8091 0.0770
C 0.3161 -0.0854 1.5968
H 2.1490 -1.2314 2.2327
H -4.6042 0.1948 0.4790
N 0.6087 -0.8424 -2.0314
H -0.5827 -1.7338 -0.6126
H 0.4485 0.7652 2.2498
C -0.0756 -1.4075 2.1994
C 2.7945 2.2216 -0.9133
O 1.9809 1.1251 -0.4673
H -3.8070 1.5417 -0.3626
H 2.7550 3.0338 -0.1933
H -0.8180 -2.0040 1.6919
H -4.2593 0.0690 -1.2408
C -3.8891 0.4597 -0.2952
N -1.4970 0.5983 -0.0030
H 3.7979 1.8214 -0.9926
H 2.3942 -1.3697 -0.2472
C 1.4533 -1.7254 0.1656
O 1.3000 -1.6743 -2.5910
H -0.1272 -1.4273 3.2775
O 0.1274 0.1474 -2.5659
C 0.6958 1.4250 -0.2961
C -2.5779 -0.2189 0.0139

Structure: COC(=O)[C@@]1(NC(C)=O)[C@@H]([N+](=O)[O-])C[C@@H]2C[C@@H]21

31
C10H14N2O5
H -2.9548 -2.1562 2.1348
C 0.1312 0.1915 0.0601
H 1.7219 3.0274 0.9720
C 1.6590 2.0546 0.5101
H 1.2052 -1.1128 1.4615
O -2.1975 0.6147 -1.2545
H -3.2929 -0.4017 2.1093
H -0.4374 2.2999 -0.3099
C -0.9165 0.1286 1.1880
O -1.0815 1.0027 1.9959
H 2.2237 1.1710 -1.4711
C 0.4177 1.6504 -0.2295
N -0.2854 -0.5711 -1.0920
H -2.0738 -1.0464 3.2244
H -2.5534 -2.0648 -2.2338
O 1.8670 -2.2378 -0.5767
N 2.3050 -1.1375 -0.2512
O 3.3648 -0.6798 -0.6291
C -2.5319 -1.1649 2.2460
O -1.5415 -1.0519 1.2152
H 1.8363 0.9689 2.3375
C 1.6713 1.9631 -0.9901
C 2.1545 0.8650 1.3003
H 3.2338 0.7320 1.2812
H -1.1131 -1.7463 -3.2118
H 0.1192 -1.4835 -1.2296
C 1.4451 -0.3550 0.7204
C -1.5129 -0.3194 -1.6326
H 1.6698 2.8976 -1.5296
H -2.5786 -0.7547 -3.4141
C -1.9544 -1.2835 -2.7010

Structure: COC(=O)[C@@]1(NC(C)=O)[C@@H]2C[C@@H]2C[C@@H]1[N+](=O)[O-]

31
C10H14N2O5
H 2.0256 -0.2458 -3.6886
N 1.5974 1.6999 -0.0839
O 0.9167 -0.1559 -2.0075
H -2.0545 1.0437 -0.2818
O -1.2668 0.3432 -2.1461
H 1.1244 -2.3512 2.0304
N -1.4784 0.6753 0.4567
C -0.2828 -0.0161 0.0300
C 1.0099 0.5507 0.6706
H 2.6325 -0.7283 0.0333
C -1.8441 0.8179 1.7533
H 2.6062 -0.4189 1.7629
O -1.1729 0.3809 2.6773
H -3.8246 0.8894 2.5010
H 0.7152 0.9732 1.6296
C 1.0683 -1.8071 1.1010
C -3.1380 1.5558 1.9837
H 1.1067 -2.2818 -1.0669
C 0.9998 -0.0077 -3.4344
O 0.8198 2.4349 -0.6793
H -3.5996 1.9070 1.0641
C -0.2761 -1.4774 0.5085
H 0.2713 -3.5323 -0.0362
H -2.9401 2.4024 2.6364
H 0.3080 -0.6879 -3.9224
H -1.1878 -1.8067 0.9804
C 0.6069 -2.5112 -0.1391
C -0.2882 0.0893 -1.4936
C 1.9803 -0.6067 0.8958
O 2.8042 1.8553 -0.0274
H 0.7610 1.0162 -3.7078

Structure: COC(=O)[C@@]1(NC(C)=O)[C@H]2C[C@H]2C[C@H]1[N+](=O)[O-]

10
C3H4F2S
H 0.9938 -1.8879 0.8069
H 1.3715 -0.9681 -0.7278
S -1.0326 -1.5237 -0.5705
H 0.0475 1.0589 -1.3125
F 0.6612 1.9209 0.3817
F -1.4345 1.7924 -0.2025
C -0.3404 -0.1838 0.4134
C 0.6465 -1.2191 0.0342
C -0.2485 1.1429 -0.2673
H -0.6645 -0.1324 1.4444

Structure: FC(F)[C@@H]1CS1

21
C6H9NO5
H 0.4022 0.9311 0.6809
C 0.3028 -1.1253 -1.4750
H 0.8083 -2.3769 -0.1394
O 1.0073 -2.1822 -1.0816
C -1.5165 0.5382 -1.0179
H -0.7064 3.0482 -2.8068
H -1.2630 -1.3534 -0.0457
O 0.3844 -0.6651 -2.5824
O -1.2495 2.2776 -2.5955
H 1.3031 0.8510 2.7868
H 0.9804 -0.6246 3.7250
H 2.4196 -0.5289 2.7205
H -2.0744 0.1275 -1.8536
C 1.3748 -0.2332 2.7908
C -0.7401 1.7406 -1.4849
N 0.1084 -0.0335 0.7321
C -0.6341 -0.5395 -0.4107
H -2.2275 0.8866 -0.2667
O 0.4930 -2.0898 1.5662
C 0.6249 -0.8679 1.6554
O 0.2024 2.2194 -0.8976

Structure: CC(=O)N[C@@H](CC(=O)O)C(=O)O